## Computed reaction enthalpies from bond strengths (gas phase, 298.15 K, bond dissociation enthalpies in kcal/mol, machine-learned potential, ±0.6 kcal/mol)

CC(C)(C)CNC(=O)c1cccc(C#N)c1 + O -> CO + CC(C)CNC(=O)c1cccc(C#N)c1
Broken: C-C in CC(C)(C)CNC(=O)c1cccc(C#N)c1 88.3, O-H in O 118.6
Formed: C-O in CO 91.8, C-H in CC(C)CNC(=O)c1cccc(C#N)c1 97.5
ΔH = 206.9 - 189.3 = 17.6 kcal/mol